Enthalpies of isomers, computed (gas phase, 298.15 K):

C7H11NO2 (±0.009 eV):

{"isomer": "CC[C@@H]1C[C@@H]1/C=C/[N+](=O)[O-]", "relative_enthalpy_ev": 0.000}
{"isomer": "CC[C@@H]1C[C@H]1/C=C/[N+](=O)[O-]", "relative_enthalpy_ev": 0.038}
{"isomer": "CC[C@@H]1C[C@H]1/C=C\\[N+](=O)[O-]", "relative_enthalpy_ev": 0.046}
{"isomer": "CC[C@@H]1C[C@@H]1/C=C\\[N+](=O)[O-]", "relative_enthalpy_ev": 0.107}

C7H11ClN2 (±0.009 eV):

{"isomer": "CN(/C=C/CC#N)CCCl", "relative_enthalpy_ev": 0.000}
{"isomer": "CN(/C=C\\CC#N)CCCl", "relative_enthalpy_ev": 0.188}

C8H10OS2 (±0.009 eV):

{"isomer": "C[S@@](=O)[C@@H](S)c1ccccc1", "relative_enthalpy_ev": 0.000}
{"isomer": "C[S@@](=O)[C@H](S)c1ccccc1", "relative_enthalpy_ev": 0.020}

C5H10N2O3 (±0.009 eV):

{"isomer": "NC/C(CCC(=O)O)=N/O", "relative_enthalpy_ev": 0.000}
{"isomer": "NC/C(CCC(=O)O)=N\\O", "relative_enthalpy_ev": 0.011}

C9H13N3O3 (±0.011 eV):

{"isomer": "NC[C@@H]1CCc2ncoc2[C@@H]([N+](=O)[O-])C1", "relative_enthalpy_ev": 0.000}
{"isomer": "NC[C@@H]1CCc2ncoc2[C@H]([N+](=O)[O-])C1", "relative_enthalpy_ev": 0.067}

C9H15NO3 (±0.01 eV):

{"isomer": "C=C[C@@H](OC/C=C/[N+](=O)[O-])C(C)C", "relative_enthalpy_ev": 0.000}
{"isomer": "C=C[C@@H](OC/C=C\\[N+](=O)[O-])C(C)C", "relative_enthalpy_ev": 0.059}

C11H18 (±0.009 eV):

{"isomer": "C=CC[C@H]1CC[C@H](C=C)CC1", "relative_enthalpy_ev": 0.000}
{"isomer": "C=CC[C@H]1CC[C@@H](C=C)CC1", "relative_enthalpy_ev": 0.084}

C6H7NO2 (±0.018 eV):

{"isomer": "N#CC/C=C/CC(=O)O", "relative_enthalpy_ev": 0.000}
{"isomer": "CC#C/C=C(\\C)[N+](=O)[O-]", "relative_enthalpy_ev": 4.288}